Bond lengths and angles (computed, gas phase, atoms numbered as in the SMILES, hydrogens last)

C=C/C=C(/B(O)O)C(=O)C1CCC1:

bond	length (Å)
C1=C2	1.340
C2-C3	1.452
C3=C4	1.354
C4-B5	1.576
B5-O6	1.364
B5-O7	1.354
C4-C8	1.485
C8=O9	1.227
C8-C10	1.508
C10-C11	1.550
C11-C12	1.542
C12-C13	1.542
C13-C10	1.555

angle	value (degrees)
C1-C2-C3	121.4
C2-C3-C4	128.7
C3-C4-B5	118.4
C3-C4-C8	123.9
B5-C4-C8	117.5
C4-B5-O6	117.9
C4-B5-O7	122.2
O6-B5-O7	120.0
C4-C8-O9	119.6
C4-C8-C10	121.7
O9-C8-C10	118.7
C8-C10-C11	116.3
C8-C10-C13	117.0
C11-C10-C13	87.3

COc1ccc(NC(=O)NC2CCC2)cc1:

bond	length (Å)
C1-O2	1.412
O2-C3	1.363
C3:C4	1.395
C4:C5	1.381
C5:C6	1.399
C6-N7	1.407
N7-C8	1.376
C8=O9	1.216
C8-N10	1.382
N10-C11	1.442
C11-C12	1.545
C12-C13	1.545
C13-C14	1.546
C6:C15	1.389
C15:C16	1.396
C16:C3	1.389
C14-C11	1.536

angle	value (degrees)
C1-O2-C3	116.6
O2-C3-C4	115.9
O2-C3-C16	124.9
C4-C3-C16	119.3
C3-C4-C5	120.1
C4-C5-C6	121.0
C5-C6-N7	117.3
C5-C6-C15	118.9
N7-C6-C15	123.8
C6-N7-C8	127.4
N7-C8-O9	124.6
N7-C8-N10	112.9
O9-C8-N10	122.5
C8-N10-C11	117.9

C#Cc1conc1NC:

bond	length (Å)
C1#C2	1.207
C2-C3	1.414
C3:C4	1.357
C4:O5	1.331
O5:N6	1.410
N6:C7	1.312
C7-N8	1.363
N8-C9	1.451
C7:C3	1.437

angle	value (degrees)
C1-C2-C3	176.9
C2-C3-C4	130.4
C2-C3-C7	126.6
C4-C3-C7	102.9
C3-C4-O5	111.1
C4-O5-N6	108.9
O5-N6-C7	105.2
N6-C7-N8	122.7
N6-C7-C3	111.8
N8-C7-C3	125.5
C7-N8-C9	118.4

CC(=O)O[C@H]1CC[C@H](CC#N)C1:

bond	length (Å)
C1-C2	1.500
C2=O3	1.204
C2-O4	1.346
O4-C5	1.447
C5-C6	1.517
C6-C7	1.537
C7-C8	1.550
C8-C9	1.531
C9-C10	1.464
C10#N11	1.156
C8-C12	1.536
C12-C5	1.519

angle	value (degrees)
C1-C2-O3	125.4
C1-C2-O4	110.9
O3-C2-O4	123.7
C2-O4-C5	115.8
O4-C5-C6	106.3
O4-C5-C12	110.0
C6-C5-C12	103.1
C5-C6-C7	104.6
C6-C7-C8	105.8
C7-C8-C9	113.6
C7-C8-C12	105.4
C9-C8-C12	113.1
C8-C9-C10	111.6
C9-C10-N11	177.7

C=CCS/C=C/Br:

bond	length (Å)
C1=C2	1.333
C2-C3	1.490
C3-S4	1.822
S4-C5	1.750
C5=C6	1.331
C6-Br7	1.882

angle	value (degrees)
C1-C2-C3	123.4
C2-C3-S4	112.2
C3-S4-C5	99.6
S4-C5-C6	120.8
C5-C6-Br7	121.7

NC(=O)[C@H]1[C@H](Sc2cscn2)CC[C@]23NCN[C@@H]2NC[C@H]13:

bond	length (Å)
N1-C2	1.359
C2=O3	1.218
C2-C4	1.529
C4-C5	1.543
C5-S6	1.834
S6-C7	1.752
C7:C8	1.367
C8:S9	1.710
S9:C10	1.720
C10:N11	1.299
C5-C12	1.526
C12-C13	1.524
C13-C14	1.530
C14-N15	1.473
N15-C16	1.490
C16-N17	1.502
N17-C18	1.444
C18-N19	1.447
N19-C20	1.497
C20-C21	1.582
C21-C4	1.533
N11:C7	1.376
C18-C14	1.515
C21-C14	1.522

angle	value (degrees)
N1-C2-O3	122.1
N1-C2-C4	116.7
O3-C2-C4	121.2
C2-C4-C5	108.5
C2-C4-C21	112.1
C5-C4-C21	114.8
C4-C5-S6	113.0
C4-C5-C12	112.9
S6-C5-C12	107.2
C5-S6-C7	98.8
S6-C7-C8	124.2
S6-C7-N11	120.3
C8-C7-N11	115.5
C7-C8-S9	109.8